## Calculated geometry (gas phase, Å, at the energy minimum)

### CC(=O)[C@]1(CN[C@H]2OCC[C@H]2C#N)CNCN1C(=O)O, C12H18N4O4

38
CC(=O)[C@]1(CN[C@H]2OCC[C@H]2C#N)CNCN1C(=O)O
C -3.21 -0.25 -0.74
C -0.43 -2.84 -0.32
N -0.95 0.01 0.89
H 3.36 -1.91 -1.23
H -0.75 -2.53 -1.32
O -1.42 2.34 1.02
H -1.99 1.95 -1.62
H -2.39 0.84 2.05
H 0.25 1.17 -0.43
C -2.75 2.21 -0.89
N -3.32 -1.22 -1.36
C 2.24 -0.32 1.87
O 1.80 -2.89 0.51
N 2.23 -0.23 0.53
C -1.95 1.01 1.07
C 0.88 -2.24 0.06
H -4.03 1.19 0.50
H -0.38 -0.08 1.72
O 1.28 -0.58 2.58
C 1.78 -0.74 -1.68
C -3.08 1.00 -0.01
C 3.47 -0.15 -0.28
H 4.32 -0.53 0.27
N 3.20 -0.93 -1.46
O 3.45 -0.03 2.39
H -1.53 3.92 -0.26
H -2.99 3.66 0.70
H -3.62 2.60 -1.41
H -0.70 -0.12 -1.17
H 1.36 -1.50 -2.34
H -0.36 -3.92 -0.27
C -2.19 3.16 0.15
H -1.20 -2.48 0.37
C -0.11 0.14 -0.29
H 1.61 0.24 -2.13
C 1.12 -0.75 -0.27
H 3.34 -0.10 3.35
H 3.65 0.89 -0.56

Rotational constants (GHz): 0.548, 0.251, 0.219

### CC(=O)[C@]1(CN[C@@H]2OCC[C@H]2C#N)CNCN1C(=O)O, C12H18N4O4

38
CC(=O)[C@]1(CN[C@@H]2OCC[C@H]2C#N)CNCN1C(=O)O
N 0.30 -1.01 1.64
C 2.85 -1.72 -0.96
N 0.15 2.11 1.55
H -4.39 1.82 -0.59
C -0.98 -0.91 0.94
O -1.12 -0.30 -2.05
H -2.80 2.63 -0.47
C 0.23 2.29 0.13
O 0.42 1.29 -2.50
C -1.38 0.52 0.57
H 1.26 2.28 -0.23
H -0.25 3.22 -0.18
C -0.34 0.77 -1.71
H -1.21 0.98 2.71
H -1.75 -1.27 1.62
H -1.92 2.29 1.75
C -3.32 1.70 -0.70
H -0.95 -0.45 -2.98
H 0.23 -1.63 2.43
O -3.63 -0.26 0.61
H 2.57 0.39 -1.43
H 2.90 -1.91 -2.03
O 2.11 -0.03 0.53
H 2.19 -1.76 1.64
H 0.69 -1.71 -1.01
H 0.85 1.41 1.80
C -1.16 1.51 1.76
C -2.86 0.57 0.17
C 1.52 -1.26 0.94
C 1.28 -3.50 -0.11
H -3.09 1.46 -1.74
N 1.12 -4.62 0.13
H 3.63 -2.29 -0.47
N -0.52 1.15 -0.44
C 1.49 -2.08 -0.36
C 2.95 -0.23 -0.62
H -1.03 -1.54 0.05
H 3.97 0.06 -0.37

Rotational constants (GHz): 0.522, 0.295, 0.270

### CC(=O)[C@]1(CO)CN1, C5H9NO2

17
CC(=O)[C@]1(CO)CN1
O -2.11 0.76 0.02
N 0.02 -0.39 -1.85
H 0.77 0.22 -2.16
C 0.75 1.11 1.63
H 0.75 0.24 2.29
H -2.16 0.91 -0.93
C 0.97 0.68 0.21
H 0.09 -2.41 -1.09
H 1.70 -1.53 -1.05
H -1.34 -0.60 1.28
H -1.88 -1.28 -0.26
C -1.37 -0.43 0.20
C 0.63 -1.47 -1.08
O 1.89 1.10 -0.46
C 0.00 -0.31 -0.38
H 1.53 1.80 1.93
H -0.23 1.59 1.72

Rotational constants (GHz): 2.459, 2.119, 1.415

### CC(=O)[C@]1(COc2nc[nH]c2C=O)Cc2nnccc2[C@@H]1N, C14H15N5O3

37
CC(=O)[C@]1(COc2nc[nH]c2C=O)Cc2nnccc2[C@@H]1N
C -0.77 2.89 0.48
O 0.26 -0.19 1.80
C -2.84 3.39 1.98
N -0.81 4.05 1.11
H -1.29 -3.51 -2.26
C -2.85 2.15 1.34
C 0.88 0.40 0.93
O -0.74 -5.30 -1.49
H 3.28 -3.29 0.59
H 2.88 0.90 0.23
N 1.52 -4.00 -0.37
H -3.65 1.43 1.47
C 0.20 0.88 -0.35
N 2.11 -1.87 -0.50
C 2.41 -3.07 -0.02
H -3.66 3.68 2.63
C 2.32 0.77 1.15
H -1.56 -0.84 0.98
C -0.58 -4.10 -1.67
C 0.96 -2.06 -1.18
C -1.75 1.90 0.55
C 0.78 0.25 -1.61
H -1.72 0.93 -1.31
H 1.51 -4.98 -0.14
C -1.36 0.72 -0.29
H 2.79 -0.00 1.76
H 0.41 0.80 -2.48
H -1.84 -1.23 -0.59
H 2.35 1.71 1.71
C 0.36 2.43 -0.40
O 0.32 -1.08 -1.83
N -1.88 4.30 1.88
H 0.20 2.78 -1.42
N -1.99 -0.52 0.12
H 1.33 2.79 -0.07
H 1.87 0.27 -1.62
C 0.55 -3.38 -1.13

Rotational constants (GHz): 0.664, 0.175, 0.158

### CC(=O)[C@]1(Cl)C[C@H](NC=O)CCC[C@]1(N)F, C10H16ClFN2O2

32
CC(=O)[C@]1(Cl)C[C@H](NC=O)CCC[C@]1(N)F
C -0.84 -1.18 0.81
O -3.04 2.55 -1.42
Cl 3.02 -0.66 -0.59
H 2.62 0.72 3.18
C -0.71 1.00 -1.26
H 3.07 -0.72 2.20
H 3.68 0.88 1.77
H -0.82 -0.29 1.44
H -0.77 1.59 -2.18
F 1.24 -2.02 1.46
C 1.38 -0.17 0.01
N 0.60 -2.35 -0.76
H -1.09 -2.01 1.47
C -2.37 2.57 -0.40
O 0.83 1.48 1.64
C 1.62 0.62 1.33
H 0.02 -3.16 -0.58
C -1.56 -0.24 -1.51
N -1.25 1.84 -0.20
C 2.83 0.34 2.18
C 0.79 0.72 -1.10
C 0.58 -1.46 0.33
H -1.02 -0.87 -2.22
H -2.63 3.20 0.47
H -2.23 -2.04 -0.59
H -0.71 1.96 0.64
H 1.54 -2.65 -0.98
H -2.79 -0.60 0.21
C -1.92 -1.05 -0.27
H 1.07 0.23 -2.04
H -2.48 0.08 -1.99
H 1.32 1.67 -1.07

Rotational constants (GHz): 0.773, 0.367, 0.328

### CC(=O)[C@]1(Cl)CCC[C@H]2[C@H](N(C)C)CC[C@]23CSCC[C@@H]31, C17H28ClNOS

49
CC(=O)[C@]1(Cl)CCC[C@H]2[C@H](N(C)C)CC[C@]23CSCC[C@@H]31
H -2.52 0.80 3.81
H 0.79 1.03 -4.58
H -1.94 -0.67 -1.24
C 1.52 -0.64 2.21
H 1.90 3.26 -2.12
H 0.97 0.92 4.27
C 1.66 0.42 1.12
C 1.14 2.53 -1.85
C -0.41 -0.86 0.87
H -0.57 0.14 -5.23
H 0.95 -2.34 0.05
H -0.31 -3.01 1.04
H 2.02 -0.38 3.13
H -0.63 1.23 4.92
C 1.77 1.14 -1.82
H 1.69 1.42 1.55
H 2.60 0.28 0.58
C -2.05 -0.02 3.28
H -1.29 1.49 -0.42
H -0.23 -1.78 2.84
H 2.67 1.20 -1.21
H 0.34 2.61 -2.58
S 0.52 3.06 -0.24
C -0.79 0.61 -3.16
C -0.03 0.51 4.38
C -0.41 1.58 0.22
H -1.90 -3.01 -0.65
C -1.30 -1.35 -1.80
H -2.20 -0.94 3.87
C -0.30 0.94 -4.55
C -0.11 -2.25 0.28
H 1.94 -1.59 1.89
C 0.01 -0.82 2.35
C -0.14 -0.51 -2.33
N -0.64 0.27 3.08
H -2.56 -0.15 2.33
H -0.77 1.87 -4.86
H 2.10 0.87 -2.82
O -1.74 1.19 -2.69
Cl 0.81 -1.57 -3.46
H -1.48 -0.67 0.77
H -1.89 -1.67 -2.67
C 0.41 0.29 0.19
H 0.03 -0.41 4.99
C -0.95 -2.57 -0.96
H -0.74 1.76 1.24
H -0.44 -3.31 -1.57
C 0.90 -0.01 -1.26
H 1.59 -0.86 -1.17

Rotational constants (GHz): 0.425, 0.221, 0.183